Calculated bond strengths (gas phase, 298.15 K, ±1.8 kJ/mol)

CC(=O)CO[SiH3]:

bond,radicals formed,bond dissociation enthalpy (kJ/mol)
O-Si,CC(=O)C[O] + [SiH3],469.0
C-H,[CH2]C(=O)CO[SiH3] + [H] (hydrogen atom),403.4
Si-H,CC(=O)CO[SiH2] + [H] (hydrogen atom),385.7
C-O,[CH2]C(C)=O + [O][SiH3],375.9
C-C,[CH3] (methyl radical) + O=[C]CO[SiH3],359.5
C-H,CC(=O)[CH]O[SiH3] + [H] (hydrogen atom),338.9
C-C,C[C]=O (acetyl radical) + [CH2]O[SiH3],336.8

CC(=O)OCO[SiH3]:

bond,radicals formed,bond dissociation enthalpy (kJ/mol)
O-Si,CC(=O)OC[O] + [SiH3],469.5
C-O,[CH2]OC(C)=O + [O][SiH3],420.8
C-H,CC(=O)O[CH]O[SiH3] + [H] (hydrogen atom),413.2
C-H,[CH2]C(=O)OCO[SiH3] + [H] (hydrogen atom),412.3
C-O,C[C]=O (acetyl radical) + [O]CO[SiH3],405.3
C-C,[CH3] (methyl radical) + O=[C]OCO[SiH3],398.9
Si-H,CC(=O)OCO[SiH2] + [H] (hydrogen atom),389.3
C-O,CC([O])=O + [CH2]O[SiH3],381.8

CC(C)CO[SiH3]:

bond,radicals formed,bond dissociation enthalpy (kJ/mol)
O-Si,CC(C)C[O] + [SiH3],469.1
C-H,[CH2]C(C)CO[SiH3] + [H] (hydrogen atom),426.0
C-H,C[C](C)CO[SiH3] + [H] (hydrogen atom),410.1
C-O,[CH2]C(C)C + [O][SiH3],406.6
C-H,CC(C)[CH]O[SiH3] + [H] (hydrogen atom),401.6
Si-H,CC(C)CO[SiH2] + [H] (hydrogen atom),387.8
C-C,[CH3] (methyl radical) + C[CH]CO[SiH3],375.9
C-C,C[CH]C (isopropyl radical) + [CH2]O[SiH3],361.9

CCCO[SiH3]:

bond,radicals formed,bond dissociation enthalpy (kJ/mol)
O-Si,CCC[O] + [SiH3],469.2
C-H,[CH2]CCO[SiH3] + [H] (hydrogen atom),425.2
C-H,C[CH]CO[SiH3] + [H] (hydrogen atom),418.3
C-O,[CH2]CC + [O][SiH3],404.7
C-H,CC[CH]O[SiH3] + [H] (hydrogen atom),400.7
Si-H,CCCO[SiH2] + [H] (hydrogen atom),387.7
C-C,[CH3] (methyl radical) + [CH2]CO[SiH3],379.6
C-C,[CH2]C (ethyl radical) + [CH2]O[SiH3],364.9

CCO[SiH2]CCl:

bond,radicals formed,bond dissociation enthalpy (kJ/mol)
O-Si,CC[O] + [SiH2]CCl,482.8
C-H,[CH2]CO[SiH2]CCl + [H] (hydrogen atom),429.3
C-O,[CH2]C (ethyl radical) + [O][SiH2]CCl,404.5
C-H,C[CH]O[SiH2]CCl + [H] (hydrogen atom),399.0
C-H,CCO[SiH2][CH]Cl + [H] (hydrogen atom),394.9
Si-H,CCO[SiH]CCl + [H] (hydrogen atom),391.4
C-C,[CH3] (methyl radical) + [CH2]O[SiH2]CCl,368.8
C-Si,CCO[SiH2] + [CH2]Cl,362.8
C-Cl,[CH2][SiH2]OCC + [Cl] (chlorine atom),337.4

CC[SiH2]OC:

bond,radicals formed,bond dissociation enthalpy (kJ/mol)
O-Si,CC[SiH2] + C[O] (methoxy radical),481.5
C-H,[CH2]C[SiH2]OC + [H] (hydrogen atom),413.5
C-H,C[CH][SiH2]OC + [H] (hydrogen atom),406.0
C-H,[CH2]O[SiH2]CC + [H] (hydrogen atom),403.9
C-O,CC[SiH2][O] + [CH3] (methyl radical),393.1
Si-H,CC[SiH]OC + [H] (hydrogen atom),391.6
C-Si,[CH2]C (ethyl radical) + CO[SiH2],369.7
C-C,[CH3] (methyl radical) + [CH2][SiH2]OC,363.2

COC(=O)CO[SiH3]:

bond,radicals formed,bond dissociation enthalpy (kJ/mol)
O-Si,COC(=O)C[O] + [SiH3],479.8
C-O,C[O] (methoxy radical) + O=[C]CO[SiH3],421.7
C-H,[CH2]OC(=O)CO[SiH3] + [H] (hydrogen atom),418.2
Si-H,COC(=O)CO[SiH2] + [H] (hydrogen atom),392.4
C-O,[CH2]C(=O)OC + [O][SiH3],380.2
C-O,[CH3] (methyl radical) + [O]C(=O)CO[SiH3],377.7
C-C,CO[C]=O + [CH2]O[SiH3],375.3
C-H,COC(=O)[CH]O[SiH3] + [H] (hydrogen atom),357.6

COCCO[SiH2]O:

bond,radicals formed,bond dissociation enthalpy (kJ/mol)
O-Si,COCCO[SiH2] + [OH] (hydroxyl radical),562.2
O-Si,COCC[O] + O[SiH2],518.6
O-H,COCCO[SiH2][O] + [H] (hydrogen atom),498.3
C-O,[CH2]COC + [O][SiH2]O,417.3
C-H,[CH2]OCCO[SiH2]O + [H] (hydrogen atom),406.9
C-H,CO[CH]CO[SiH2]O + [H] (hydrogen atom),402.7
C-H,COC[CH]O[SiH2]O + [H] (hydrogen atom),399.5
Si-H,COCCO[SiH]O + [H] (hydrogen atom),396.8
C-O,C[O] (methoxy radical) + [CH2]CO[SiH2]O,373.5
C-C,[CH2]OC + [CH2]O[SiH2]O,366.1
C-O,[CH3] (methyl radical) + [O]CCO[SiH2]O,355.5